Isomers (computed, gas phase, 298.15 K)

C11H16N2O3 (±0.7 kcal/mol)

isomer: enthalpy above the lowest of these (kcal/mol)
CC(=O)Oc1cc(CO)nc(C(C)(C)C)n1: 0.0
COC(=O)O[C@H](Cc1ncccn1)C(C)C: 5.7
CCOc1cnncc1C(C)(C)CC(=O)O: 29.2
CC(C)(CCCC=O)c1coc(/C=N\O)n1: 60.6
C=C[C@]12NCO[C@H]1C[C@H](C#N)[C@@H](OC)CO2: 61.2
CC(C)(C)COc1ccc([N+](=O)[O-])c(N)c1: 68.4
CC(C)[C@H]1C[C@@]1(CCO)/C(C#N)=C\[N+](=O)[O-]: 115.2

C13H13F3O (±0.3 kcal/mol)

O[C@H](/C=C/C1CC1)c1ccc(C(F)(F)F)cc1: 0.0
O[C@H](/C=C\C1CC1)c1ccc(C(F)(F)F)cc1: 1.4

C6H11NOSi (±0.19 kcal/mol)

C[Si](C)(C)[C@H]1O[C@@H]1C#N: 0.0
C[Si](C)(C)[C@H]1O[C@H]1C#N: 0.2

C11H14N4O (±0.3 kcal/mol)

N#Cc1nc(OC[C@H]2[C@@H]3CCNC[C@@H]32)c[nH]1: 0.0
N#Cc1nc(OC[C@H]2[C@H]3CCNC[C@H]32)c[nH]1: 1.4
N#Cc1nc(OC[C@H]2[C@@H]3CCNC[C@H]32)c[nH]1: 27.9

C18H28N2S (±0.9 kcal/mol)

c1ccc(CN[C@H]2CSCC[C@H]3CCCCCC[C@H]32)nc1: 0.0
C(#C[C@H]1S[C@H]1/C=N/[C@H]1CCCCNCC1)C1CCCCC1: 52.7

C16H16N4O3S (±1 kcal/mol)

NS(=O)(=O)c1ccc2ccc(Nc3ccnnc3CCO)cc2c1: 0.0
NNc1cccc2ccc(C(=O)Cc3c[nH]c(S(N)(=O)=O)c3)cc12: 2.2
CNc1ccccc1S(=O)(=O)c1cccc(OCc2nc[nH]n2)c1: 5.3
COc1cc(S(=O)(=O)Nc2ccccc2)n(Cc2cnccn2)c1: 17.3
CC(=O)Nc1cc(S[C@H](N)COc2cnoc2)c2ncccc2c1: 18.1
NCc1ccc(CCc2ccnc(S(=O)(=O)c3nnco3)c2)cc1: 26.6